Electron affinities of radicals, calculated (gas phase, 298.15 K, ±1.9 kJ/mol)

radical                 anion                  electron affinity (kJ/mol)
O=CC1=N[N]C([SiH3])=C1  O=Cc1cc([SiH3])[n-]n1  378